**Conformers (calculated, gas phase, atoms numbered as in the SMILES, hydrogens last, machine-learned potential, ±0.4 kJ/mol)**

C#C[C@@H](C)[C@@H]1c2nncnc2C[C@H]1[Si](C)(C)[C@@H](OC)S(C)(=O)=O:

conformer  shape                                                                                                           relative energy (kJ/mol)
1          C2-C3-C5-C6 174°; C12-C13-Si14-C15 54°; C13-Si14-C17-O18 -166°; Si14-C17-O18-C19 -143°; Si14-C17-S20-C21 -56°   0.0
2          C2-C3-C5-C6 63°; C12-C13-Si14-C15 60°; C13-Si14-C17-O18 41°; Si14-C17-O18-C19 -159°; Si14-C17-S20-C21 -83°      2.5
3          C2-C3-C5-C6 62°; C12-C13-Si14-C15 180°; C13-Si14-C17-O18 -169°; Si14-C17-O18-C19 -129°; Si14-C17-S20-C21 -168°  2.8
4          C2-C3-C5-C6 62°; C12-C13-Si14-C15 69°; C13-Si14-C17-O18 -50°; Si14-C17-O18-C19 -125°; Si14-C17-S20-C21 -169°    3.4
5          C2-C3-C5-C6 60°; C12-C13-Si14-C15 70°; C13-Si14-C17-O18 -41°; Si14-C17-O18-C19 -142°; Si14-C17-S20-C21 -60°     5.6

C#C[C@@H](C)[C@@H]1c2nncnc2C[C@H]1[Si](C)(C)[C@H](OC)S(C)(=O)=O:

conformer  shape                                                                                                         relative energy (kJ/mol)
1          C2-C3-C5-C6 172°; C12-C13-Si14-C15 -51°; C13-Si14-C17-O18 -41°; Si14-C17-O18-C19 152°; Si14-C17-S20-C21 82°   0.0
2          C2-C3-C5-C6 171°; C12-C13-Si14-C15 -54°; C13-Si14-C17-O18 -45°; Si14-C17-O18-C19 153°; Si14-C17-S20-C21 82°   0.0
3          C2-C3-C5-C6 62°; C12-C13-Si14-C15 -177°; C13-Si14-C17-O18 73°; Si14-C17-O18-C19 115°; Si14-C17-S20-C21 -177°  4.6
4          C2-C3-C5-C6 174°; C12-C13-Si14-C15 162°; C13-Si14-C17-O18 177°; Si14-C17-O18-C19 139°; Si14-C17-S20-C21 67°   7.5
5          C2-C3-C5-C6 62°; C12-C13-Si14-C15 55°; C13-Si14-C17-O18 104°; Si14-C17-O18-C19 -54°; Si14-C17-S20-C21 -166°   7.5

C#C[C@@H](C)[C@H]1c2nncnc2C[C@@H]1[Si](C)(C)[C@@H](OC)S(C)(=O)=O:

conformer  shape                                                                                                            relative energy (kJ/mol)
1          C2-C3-C5-C6 178°; C12-C13-Si14-C15 52°; C13-Si14-C17-O18 39°; Si14-C17-O18-C19 -150°; Si14-C17-S20-C21 -81°      0.0
2          C2-C3-C5-C6 -53°; C12-C13-Si14-C15 66°; C13-Si14-C17-O18 -170°; Si14-C17-O18-C19 -127°; Si14-C17-S20-C21 -169°   3.7
3          C2-C3-C5-C6 179°; C12-C13-Si14-C15 66°; C13-Si14-C17-O18 85°; Si14-C17-O18-C19 -147°; Si14-C17-S20-C21 -60°      4.4
4          C2-C3-C5-C6 -56°; C12-C13-Si14-C15 -57°; C13-Si14-C17-O18 -73°; Si14-C17-O18-C19 -144°; Si14-C17-S20-C21 -80°    6.2
5          C2-C3-C5-C6 178°; C12-C13-Si14-C15 -173°; C13-Si14-C17-O18 -18°; Si14-C17-O18-C19 -123°; Si14-C17-S20-C21 -173°  7.1

C#C[C@@H](C)N1[C@@H]2C[C@@H](F)CO[C@@H]2[C@H](Cl)[C@@H]1[Si](C)(C)C:

conformer  shape                                    relative energy (kJ/mol)
1          C2-C3-N5-C6 -61°; C13-C15-Si16-C17 38°   0.0
2          C2-C3-N5-C6 -64°; C13-C15-Si16-C17 150°  0.2
3          C2-C3-N5-C6 -63°; C13-C15-Si16-C17 72°   4.7
4          C2-C3-N5-C6 -61°; C13-C15-Si16-C17 36°   16.4

C#C[C@@H](C)OC[Si@@](C)(CC(=O)O)c1cnoc1NC:

conformer  shape                                                                                                                                                                relative energy (kJ/mol)
1          C2-C3-O5-C6 156°; C3-O5-C6-Si7 169°; O5-C6-Si7-C8 -180°; C6-Si7-C9-C10 -64°; Si7-C9-C10-O11 77°; hydrogen bond N18-H···O5 1.95 Å                                     0.0
2          C2-C3-O5-C6 67°; C3-O5-C6-Si7 -170°; O5-C6-Si7-C8 -58°; C6-Si7-C9-C10 86°; Si7-C9-C10-O11 -59°; hydrogen bond N18-H···O11 1.99 Å                                     2.6
3          C2-C3-O5-C6 171°; C3-O5-C6-Si7 -171°; O5-C6-Si7-C8 64°; C6-Si7-C9-C10 66°; Si7-C9-C10-O11 100°; hydrogen bond N18-H···O5 1.99 Å                                      7.5
4          C2-C3-O5-C6 -62°; C3-O5-C6-Si7 163°; O5-C6-Si7-C8 177°; C6-Si7-C9-C10 -76°; Si7-C9-C10-O11 76°; hydrogen bond N18-H···O5 1.95 Å                                      8.1
5          C2-C3-O5-C6 169°; C3-O5-C6-Si7 -168°; O5-C6-Si7-C8 -144°; C6-Si7-C9-C10 87°; Si7-C9-C10-O11 104°; hydrogen bond O12-H···O5 1.83 Å; hydrogen bond N18-H···O11 1.93 Å  13.7

C#C[C@@H](C)Oc1ccc(C)c2ccc(OC)cc12:

conformer  shape                                                     relative energy (kJ/mol)
1          C2-C3-O5-C6 72°; C3-O5-C6-C7 -2°; C13-C14-O15-C16 -180°   0.0
2          C2-C3-O5-C6 64°; C3-O5-C6-C7 58°; C13-C14-O15-C16 -179°   7.3
3          C2-C3-O5-C6 73°; C3-O5-C6-C7 -96°; C13-C14-O15-C16 -179°  7.7
4          C2-C3-O5-C6 71°; C3-O5-C6-C7 -1°; C13-C14-O15-C16 -1°     7.9